Electron affinities of radicals, calculated (isolated molecules, 298.15 K, ±2 kJ/mol):

radical: anion | electron affinity (kJ/mol)
CN(C)C1(C=O)CCCC[N]1: CN(C)C1(C=O)CCCC[N-]1 | 161.8
O=S(=O)(O)[CH]c1ccc(Cl)cc1: O=S(=O)(O)[CH-]c1ccc(Cl)cc1 | 252.3
[C]#CC1CCN(Cc2ccccc2)C1: [C-]#CC1CCN(Cc2ccccc2)C1 | 290.1
CC[N]S(=O)(=O)c1cccc(OC)c1: CC[N-]S(=O)(=O)c1cccc(OC)c1 | 298.6
N#Cc1ccc([S])nn1: N#Cc1ccc([S-])nn1 | 341.4
[O]S(=O)(=O)Cc1ccc(Cl)cc1: O=S(=O)([O-])Cc1ccc(Cl)cc1 | 461.0